Bonds broken and formed (computed, gas phase, 298.15 K, bond dissociation enthalpies in kcal/mol, ±0.6 kcal/mol):

C#Cc1ccc2ccc(CO)cc2n1 + Br (hydrogen bromide) → C#Cc1ccc2ccc(Br)cc2n1 + CO (methanol)
Broken: C-C in C#Cc1ccc2ccc(CO)cc2n1 99.8, Br-H in Br (hydrogen bromide) 87.2
Formed: C-Br in C#Cc1ccc2ccc(Br)cc2n1 81.9, C-H in CO (methanol) 96.0
ΔH = 187.0 - 177.9 = 9.1 kcal/mol

C#Cc1ccc2ccc(F)cc2n1 + N (ammonia) → Nc1ccc2ccc(F)cc2n1 + C#C (acetylene)
Broken: C-C in C#Cc1ccc2ccc(F)cc2n1 132.1, N-H in N (ammonia) 107.2
Formed: C-N in Nc1ccc2ccc(F)cc2n1 105.6, C-H in C#C (acetylene) 133.2
ΔH = 239.3 - 238.8 = 0.5 kcal/mol